**Reaction enthalpies from bond strengths, calculated (isolated molecules, 298.15 K, bond dissociation enthalpies in kJ/mol, ±1.9 kJ/mol)**

NC=CC(=O)O + OO -> O + NC(O)=CC(=O)O; broken H-C in NC=CC(=O)O 461.4, O-O in OO 209.5; formed H-O in O 496.4, C-O in NC(O)=CC(=O)O 500.5; ΔH 670.9 - 996.9 = -326.0 kJ/mol

NC=CC1CO1 + ClCl -> Cl + NC=CC1(Cl)CO1; broken H-C in NC=CC1CO1 388.9, Cl-Cl in ClCl 242.0; formed H-Cl in Cl 431.1, C-Cl in NC=CC1(Cl)CO1 330.7; ΔH 630.9 - 761.8 = -130.9 kJ/mol